# Bond strengths, calculated (isolated molecules, 298.15 K, ±1.8 kJ/mol)

## C=C=CC(C)C

bond: radicals formed | bond dissociation enthalpy (kJ/mol)
- C-C: C=C=C[CH]C + [CH3] (methyl radical) | 317
- C-C: [CH]=C=C + C[CH]C (isopropyl radical) | 327
- C-H: C=C=C[C](C)C + [H] (hydrogen atom) | 352
- C-H: C=C=[C]C(C)C + [H] (hydrogen atom) | 370
- C-H: [CH]=C=CC(C)C + [H] (hydrogen atom) | 377
- C-H: [CH2]C(C)C=C=C + [H] (hydrogen atom) | 428

## C=C=CC(F)F

- C-C: [CH]=C=C + F[CH]F | 350
- C-H: [CH]=C=CC(F)F + [H] (hydrogen atom) | 383
- C-H: C=C=[C]C(F)F + [H] (hydrogen atom) | 395
- C-H: C=C=C[C](F)F + [H] (hydrogen atom) | 430
- C-F: C=C=C[CH]F + [F] (fluorine atom) | 454

## C=C=CC(N)=O

- C-C: [CH]=C=C + N[C]=O | 329
- C-H: [CH]=C=CC(N)=O + [H] (hydrogen atom) | 372
- C-H: C=C=[C]C(N)=O + [H] (hydrogen atom) | 389
- C-N: C=C=C[C]=O + [NH2] (amino radical) | 415
- N-H: C=C=CC([NH])=O + [H] (hydrogen atom) | 470